## Bonds broken and formed, computed (isolated molecules, 298.15 K, bond dissociation enthalpies in kJ/mol, ±2 kJ/mol)

C=CC(C)CN(C)C + Cl -> C=CC(C)Cl + CN(C)C
Broken: C-C in C=CC(C)CN(C)C 272.9, Cl-H in Cl 431.1
Formed: C-Cl in C=CC(C)Cl 293.1, C-H in CN(C)C 386.8
ΔH = 704.0 - 679.9 = 24.1 kJ/mol